Electron affinities of radicals, computed (isolated molecules, 298.15 K, ±0.5 kcal/mol):

radical	anion	electron affinity (kcal/mol)
C=CC=C(C#N)C(=O)[C](C)C	C=CC=C(C#N)C(=O)[C-](C)C	49.5
[CH2]C(=O)CC(=O)C(=CC=C)OC	C=CC=C(OC)C(=O)CC([CH2-])=O	51.5
C=CC=C(OC)C(=O)[CH]C(C)=O	C=CC=C(OC)C(=O)[CH-]C(C)=O	70.4
CB(C)[CH]S(C)(=O)=O	CB(C)[CH-]S(C)(=O)=O	71.1